Bond dissociation enthalpy by substituent, computed (isolated molecules, 298.15 K, ±0.6 kcal/mol)

{"substituent": "isopropyl", "molecule": "CC(C)CC(O)(O)C(N)=O", "product": "CC(C)CC([O])(O)C(N)=O + [H]", "bond_dissociation_enthalpy_kcal_per_mol": 104.3}
{"substituent": "4-chlorophenyl", "molecule": "NC(=O)C(O)(O)Cc1ccc(Cl)cc1", "product": "NC(=O)C([O])(O)Cc1ccc(Cl)cc1 + [H]", "bond_dissociation_enthalpy_kcal_per_mol": 105.0}
{"substituent": "hydroxymethyl", "molecule": "NC(=O)C(O)(O)CCO", "product": "NC(=O)C([O])(O)CCO + [H]", "bond_dissociation_enthalpy_kcal_per_mol": 105.3}
{"substituent": "methylthio", "molecule": "CSCC(O)(O)C(N)=O", "product": "CSCC([O])(O)C(N)=O + [H]", "bond_dissociation_enthalpy_kcal_per_mol": 105.6}
{"substituent": "H", "molecule": "CC(O)(O)C(N)=O", "product": "CC([O])(O)C(N)=O + [H]", "bond_dissociation_enthalpy_kcal_per_mol": 106.1}
{"substituent": "isopropenyl", "molecule": "C=C(C)CC(O)(O)C(N)=O", "product": "C=C(C)CC([O])(O)C(N)=O + [H]", "bond_dissociation_enthalpy_kcal_per_mol": 106.9}
{"substituent": "methoxycarbonyl", "molecule": "COC(=O)CC(O)(O)C(N)=O", "product": "COC(=O)CC([O])(O)C(N)=O + [H]", "bond_dissociation_enthalpy_kcal_per_mol": 107.6}
{"substituent": "nitro", "molecule": "NC(=O)C(O)(O)C[N+](=O)[O-]", "product": "NC(=O)C([O])(O)C[N+](=O)[O-] + [H]", "bond_dissociation_enthalpy_kcal_per_mol": 108.5}

{"substituent": "fluoro", "molecule": "N#Cc1cccc(C(=O)NCF)c1", "product": "N#Cc1cccc([C]=O)c1 + [NH]CF", "bond_dissociation_enthalpy_kcal_per_mol": 95.4}
{"substituent": "chloro", "molecule": "N#Cc1cccc(C(=O)NCCl)c1", "product": "N#Cc1cccc([C]=O)c1 + [NH]CCl", "bond_dissociation_enthalpy_kcal_per_mol": 95.9}
{"substituent": "nitro", "molecule": "N#Cc1cccc(C(=O)NC[N+](=O)[O-])c1", "product": "N#Cc1cccc([C]=O)c1 + [NH]C[N+](=O)[O-]", "bond_dissociation_enthalpy_kcal_per_mol": 96.0}
{"substituent": "bromo", "molecule": "N#Cc1cccc(C(=O)NCBr)c1", "product": "N#Cc1cccc([C]=O)c1 + [NH]CBr", "bond_dissociation_enthalpy_kcal_per_mol": 96.3}
{"substituent": "cyano", "molecule": "N#CCNC(=O)c1cccc(C#N)c1", "product": "N#CC[NH] + N#Cc1cccc([C]=O)c1", "bond_dissociation_enthalpy_kcal_per_mol": 96.5}
{"substituent": "carbamoyl", "molecule": "N#Cc1cccc(C(=O)NCC(N)=O)c1", "product": "N#Cc1cccc([C]=O)c1 + [NH]CC(N)=O", "bond_dissociation_enthalpy_kcal_per_mol": 96.8}
{"substituent": "mercapto", "molecule": "N#Cc1cccc(C(=O)NCS)c1", "product": "N#Cc1cccc([C]=O)c1 + [NH]CS", "bond_dissociation_enthalpy_kcal_per_mol": 96.9}
{"substituent": "hydroxymethyl", "molecule": "N#Cc1cccc(C(=O)NCCO)c1", "product": "N#Cc1cccc([C]=O)c1 + [NH]CCO", "bond_dissociation_enthalpy_kcal_per_mol": 97.1}
{"substituent": "ethynyl", "molecule": "C#CCNC(=O)c1cccc(C#N)c1", "product": "C#CC[NH] + N#Cc1cccc([C]=O)c1", "bond_dissociation_enthalpy_kcal_per_mol": 97.3}
{"substituent": "H", "molecule": "CNC(=O)c1cccc(C#N)c1", "product": "C[NH] + N#Cc1cccc([C]=O)c1", "bond_dissociation_enthalpy_kcal_per_mol": 97.3}
{"substituent": "trifluoromethyl", "molecule": "N#Cc1cccc(C(=O)NCC(F)(F)F)c1", "product": "N#Cc1cccc([C]=O)c1 + [NH]CC(F)(F)F", "bond_dissociation_enthalpy_kcal_per_mol": 97.4}
{"substituent": "methylthio", "molecule": "CSCNC(=O)c1cccc(C#N)c1", "product": "CSC[NH] + N#Cc1cccc([C]=O)c1", "bond_dissociation_enthalpy_kcal_per_mol": 97.5}
{"substituent": "methyl", "molecule": "CCNC(=O)c1cccc(C#N)c1", "product": "CC[NH] + N#Cc1cccc([C]=O)c1", "bond_dissociation_enthalpy_kcal_per_mol": 97.5}
{"substituent": "methoxy", "molecule": "COCNC(=O)c1cccc(C#N)c1", "product": "COC[NH] + N#Cc1cccc([C]=O)c1", "bond_dissociation_enthalpy_kcal_per_mol": 97.6}
{"substituent": "ethyl", "molecule": "CCCNC(=O)c1cccc(C#N)c1", "product": "CCC[NH] + N#Cc1cccc([C]=O)c1", "bond_dissociation_enthalpy_kcal_per_mol": 97.6}
{"substituent": "amino", "molecule": "N#Cc1cccc(C(=O)NCN)c1", "product": "N#Cc1cccc([C]=O)c1 + [NH]CN", "bond_dissociation_enthalpy_kcal_per_mol": 97.6}
{"substituent": "tert-butyl", "molecule": "CC(C)(C)CNC(=O)c1cccc(C#N)c1", "product": "CC(C)(C)C[NH] + N#Cc1cccc([C]=O)c1", "bond_dissociation_enthalpy_kcal_per_mol": 97.7}
{"substituent": "isopropyl", "molecule": "CC(C)CNC(=O)c1cccc(C#N)c1", "product": "CC(C)C[NH] + N#Cc1cccc([C]=O)c1", "bond_dissociation_enthalpy_kcal_per_mol": 97.7}
{"substituent": "vinyl", "molecule": "C=CCNC(=O)c1cccc(C#N)c1", "product": "C=CC[NH] + N#Cc1cccc([C]=O)c1", "bond_dissociation_enthalpy_kcal_per_mol": 97.7}
{"substituent": "cyclopropyl", "molecule": "N#Cc1cccc(C(=O)NCC2CC2)c1", "product": "N#Cc1cccc([C]=O)c1 + [NH]CC1CC1", "bond_dissociation_enthalpy_kcal_per_mol": 97.7}
{"substituent": "carboxy", "molecule": "N#Cc1cccc(C(=O)NCC(=O)O)c1", "product": "N#Cc1cccc([C]=O)c1 + [NH]CC(=O)O", "bond_dissociation_enthalpy_kcal_per_mol": 97.8}
{"substituent": "dimethylamino", "molecule": "CN(C)CNC(=O)c1cccc(C#N)c1", "product": "CN(C)C[NH] + N#Cc1cccc([C]=O)c1", "bond_dissociation_enthalpy_kcal_per_mol": 98.0}
{"substituent": "phenyl", "molecule": "N#Cc1cccc(C(=O)NCc2ccccc2)c1", "product": "N#Cc1cccc([C]=O)c1 + [NH]Cc1ccccc1", "bond_dissociation_enthalpy_kcal_per_mol": 98.0}
{"substituent": "methoxycarbonyl", "molecule": "COC(=O)CNC(=O)c1cccc(C#N)c1", "product": "COC(=O)C[NH] + N#Cc1cccc([C]=O)c1", "bond_dissociation_enthalpy_kcal_per_mol": 98.0}
{"substituent": "methylsulfonyl", "molecule": "CS(=O)(=O)CNC(=O)c1cccc(C#N)c1", "product": "CS(=O)(=O)C[NH] + N#Cc1cccc([C]=O)c1", "bond_dissociation_enthalpy_kcal_per_mol": 98.1}
{"substituent": "formyl", "molecule": "N#Cc1cccc(C(=O)NCC=O)c1", "product": "N#Cc1cccc([C]=O)c1 + [NH]CC=O", "bond_dissociation_enthalpy_kcal_per_mol": 98.3}
{"substituent": "hydroxy", "molecule": "N#Cc1cccc(C(=O)NCO)c1", "product": "N#Cc1cccc([C]=O)c1 + [NH]CO", "bond_dissociation_enthalpy_kcal_per_mol": 98.4}
{"substituent": "acetyl", "molecule": "CC(=O)CNC(=O)c1cccc(C#N)c1", "product": "CC(=O)C[NH] + N#Cc1cccc([C]=O)c1", "bond_dissociation_enthalpy_kcal_per_mol": 98.7}
{"substituent": "aminomethyl", "molecule": "N#Cc1cccc(C(=O)NCCN)c1", "product": "N#Cc1cccc([C]=O)c1 + [NH]CCN", "bond_dissociation_enthalpy_kcal_per_mol": 98.8}
{"substituent": "acetoxy", "molecule": "CC(=O)OCNC(=O)c1cccc(C#N)c1", "product": "CC(=O)OC[NH] + N#Cc1cccc([C]=O)c1", "bond_dissociation_enthalpy_kcal_per_mol": 99.3}
{"substituent": "acetamido", "molecule": "CC(=O)NCNC(=O)c1cccc(C#N)c1", "product": "CC(=O)NC[NH] + N#Cc1cccc([C]=O)c1", "bond_dissociation_enthalpy_kcal_per_mol": 100.1}

{"substituent": "vinyl", "molecule": "C=CCOc1cccc(Cc2ccccc2)c1", "product": "[CH2]C=C + [O]c1cccc(Cc2ccccc2)c1", "bond_dissociation_enthalpy_kcal_per_mol": 51.9}
{"substituent": "ethynyl", "molecule": "C#CCOc1cccc(Cc2ccccc2)c1", "product": "C#C[CH2] + [O]c1cccc(Cc2ccccc2)c1", "bond_dissociation_enthalpy_kcal_per_mol": 52.8}
{"substituent": "cyano", "molecule": "N#CCOc1cccc(Cc2ccccc2)c1", "product": "[CH2]C#N + [O]c1cccc(Cc2ccccc2)c1", "bond_dissociation_enthalpy_kcal_per_mol": 54.9}
{"substituent": "formyl", "molecule": "O=CCOc1cccc(Cc2ccccc2)c1", "product": "[CH2]C=O + [O]c1cccc(Cc2ccccc2)c1", "bond_dissociation_enthalpy_kcal_per_mol": 57.4}
{"substituent": "methylthio", "molecule": "CSCOc1cccc(Cc2ccccc2)c1", "product": "[CH2]SC + [O]c1cccc(Cc2ccccc2)c1", "bond_dissociation_enthalpy_kcal_per_mol": 58.7}
{"substituent": "carboxy", "molecule": "O=C(O)COc1cccc(Cc2ccccc2)c1", "product": "[CH2]C(=O)O + [O]c1cccc(Cc2ccccc2)c1", "bond_dissociation_enthalpy_kcal_per_mol": 60.1}
{"substituent": "acetyl", "molecule": "CC(=O)COc1cccc(Cc2ccccc2)c1", "product": "[CH2]C(C)=O + [O]c1cccc(Cc2ccccc2)c1", "bond_dissociation_enthalpy_kcal_per_mol": 60.3}
{"substituent": "mercapto", "molecule": "SCOc1cccc(Cc2ccccc2)c1", "product": "[CH2]S + [O]c1cccc(Cc2ccccc2)c1", "bond_dissociation_enthalpy_kcal_per_mol": 60.8}
{"substituent": "dimethylamino", "molecule": "CN(C)COc1cccc(Cc2ccccc2)c1", "product": "[CH2]N(C)C + [O]c1cccc(Cc2ccccc2)c1", "bond_dissociation_enthalpy_kcal_per_mol": 62.7}
{"substituent": "carbamoyl", "molecule": "NC(=O)COc1cccc(Cc2ccccc2)c1", "product": "[CH2]C(N)=O + [O]c1cccc(Cc2ccccc2)c1", "bond_dissociation_enthalpy_kcal_per_mol": 64.1}
{"substituent": "cyclopropyl", "molecule": "c1ccc(Cc2cccc(OCC3CC3)c2)cc1", "product": "[O]c1cccc(Cc2ccccc2)c1 + [CH2]C1CC1", "bond_dissociation_enthalpy_kcal_per_mol": 64.4}
{"substituent": "H", "molecule": "COc1cccc(Cc2ccccc2)c1", "product": "[CH3] + [O]c1cccc(Cc2ccccc2)c1", "bond_dissociation_enthalpy_kcal_per_mol": 64.8}
{"substituent": "amino", "molecule": "NCOc1cccc(Cc2ccccc2)c1", "product": "[CH2]N + [O]c1cccc(Cc2ccccc2)c1", "bond_dissociation_enthalpy_kcal_per_mol": 65.2}
{"substituent": "chloro", "molecule": "ClCOc1cccc(Cc2ccccc2)c1", "product": "[CH2]Cl + [O]c1cccc(Cc2ccccc2)c1", "bond_dissociation_enthalpy_kcal_per_mol": 65.6}
{"substituent": "nitro", "molecule": "O=[N+]([O-])COc1cccc(Cc2ccccc2)c1", "product": "[CH2][N+](=O)[O-] + [O]c1cccc(Cc2ccccc2)c1", "bond_dissociation_enthalpy_kcal_per_mol": 65.9}
{"substituent": "bromo", "molecule": "BrCOc1cccc(Cc2ccccc2)c1", "product": "[CH2]Br + [O]c1cccc(Cc2ccccc2)c1", "bond_dissociation_enthalpy_kcal_per_mol": 66.2}
{"substituent": "methyl", "molecule": "CCOc1cccc(Cc2ccccc2)c1", "product": "[CH2]C + [O]c1cccc(Cc2ccccc2)c1", "bond_dissociation_enthalpy_kcal_per_mol": 67.0}
{"substituent": "ethyl", "molecule": "CCCOc1cccc(Cc2ccccc2)c1", "product": "[CH2]CC + [O]c1cccc(Cc2ccccc2)c1", "bond_dissociation_enthalpy_kcal_per_mol": 67.4}
{"substituent": "isopropyl", "molecule": "CC(C)COc1cccc(Cc2ccccc2)c1", "product": "[CH2]C(C)C + [O]c1cccc(Cc2ccccc2)c1", "bond_dissociation_enthalpy_kcal_per_mol": 67.7}
{"substituent": "hydroxymethyl", "molecule": "OCCOc1cccc(Cc2ccccc2)c1", "product": "[CH2]CO + [O]c1cccc(Cc2ccccc2)c1", "bond_dissociation_enthalpy_kcal_per_mol": 67.9}
{"substituent": "aminomethyl", "molecule": "NCCOc1cccc(Cc2ccccc2)c1", "product": "[CH2]CN + [O]c1cccc(Cc2ccccc2)c1", "bond_dissociation_enthalpy_kcal_per_mol": 68.2}
{"substituent": "methoxy", "molecule": "COCOc1cccc(Cc2ccccc2)c1", "product": "[CH2]OC + [O]c1cccc(Cc2ccccc2)c1", "bond_dissociation_enthalpy_kcal_per_mol": 69.1}
{"substituent": "hydroxy", "molecule": "OCOc1cccc(Cc2ccccc2)c1", "product": "[CH2]O + [O]c1cccc(Cc2ccccc2)c1", "bond_dissociation_enthalpy_kcal_per_mol": 69.4}
{"substituent": "fluoro", "molecule": "FCOc1cccc(Cc2ccccc2)c1", "product": "[CH2]F + [O]c1cccc(Cc2ccccc2)c1", "bond_dissociation_enthalpy_kcal_per_mol": 73.4}